One bond to hydrogen stretched or pressed: calculated positions (Å) and forces (eV/Å, ±0.009); atoms in the order of the SMILES, hydrogens last

molecule,bond,relaxed length (Å),length (Å),"force on H, away from its neighbour (eV/Å)",energy above the relaxed shape (eV)
O/C(=C\Br)CBr,C5–H10,1.083,1.408,-4.647,1.023
C#CC[C@H]1[C@H]2C=CC=C[C@H]21,C9–H19,1.081,1.297,-4.128,0.547

O/C(=C\Br)CBr

O1: at (0.041, 1.023, -1.204); force (0.052, 0.060, 0.022)
C2: at (0.006, 0.067, -0.255); force (-0.071, -0.332, 0.193)
C3: at (-0.662, -1.086, -0.344); force (-0.023, 0.007, -0.030)
Br4: at (-1.674, -1.493, -1.876); force (0.001, 0.011, -0.014)
C5: at (0.814, 0.401, 0.942); force (0.212, -2.977, 2.648)
Br6: at (-0.013, 1.841, 1.966); force (0.056, -0.129, -0.046)
H7: at (-0.527, 0.750, -1.936); force (0.000, -0.014, 0.018)
H8: at (-0.677, -1.826, 0.435); force (0.008, 0.003, -0.001)
H9: at (1.795, 0.770, 0.659); force (0.064, -0.192, 0.179)
H10: at (0.924, -0.699, 1.814); force (-0.301, 3.563, -2.971)

C#CC[C@H]1[C@H]2C=CC=C[C@H]21

C1: at (-0.348, 2.728, 2.330); force (-0.006, 0.014, 0.006)
C2: at (0.161, 1.763, 1.818); force (0.015, -0.029, -0.024)
C3: at (0.751, 0.575, 1.201); force (-0.003, 0.027, -0.008)
C4: at (-0.262, -0.533, 1.072); force (0.011, -0.003, 0.023)
C5: at (-1.234, -0.589, -0.075); force (-0.012, 0.010, -0.013)
C6: at (-1.113, 0.331, -1.211); force (-0.014, 0.018, -0.015)
C7: at (-0.026, 0.358, -2.005); force (-0.049, -0.017, 0.043)
C8: at (1.024, -0.635, -1.874); force (0.219, -0.196, -0.062)
C9: at (0.948, -1.613, -0.950); force (2.419, -2.780, -0.084)
C10: at (-0.105, -1.646, 0.071); force (0.108, -0.192, 0.057)
H11: at (-0.787, 3.585, 2.776); force (-0.005, 0.006, 0.006)
H12: at (1.591, 0.230, 1.806); force (-0.002, -0.005, -0.002)
H13: at (1.152, 0.841, 0.224); force (0.005, -0.003, 0.013)
H14: at (-0.688, -0.849, 2.014); force (0.007, -0.003, -0.009)
H15: at (-2.238, -0.895, 0.184); force (0.022, -0.004, -0.012)
H16: at (-1.951, 0.983, -1.418); force (-0.003, 0.008, 0.001)
H17: at (0.028, 1.066, -2.820); force (0.015, -0.006, 0.004)
H18: at (1.825, -0.642, -2.600); force (-0.017, 0.017, 0.013)
H19: at (1.799, -2.592, -0.973); force (-2.702, 3.120, 0.075)
H20: at (-0.388, -2.627, 0.427); force (-0.007, 0.016, -0.014)